**Conformers, computed (gas phase, atoms numbered as in the SMILES, hydrogens last, machine-learned potential, ±0.1 kcal/mol)**

COCCOC(=N)C[S@@](C)=O

| conformer | shape | energy above the lowest (kcal/mol) |
| --- | --- | --- |
| 1 | C1-O2-C3-C4 -75°; O2-C3-C4-O5 -63°; C3-C4-O5-C6 103°; C4-O5-C6-N7 4°; O5-C6-C8-S9 121°; hydrogen bond N7-H···O11 2.29 Å | 0.00 |
| 2 | C1-O2-C3-C4 178°; O2-C3-C4-O5 -69°; C3-C4-O5-C6 171°; C4-O5-C6-N7 4°; O5-C6-C8-S9 110° | 0.45 |
| 3 | C1-O2-C3-C4 178°; O2-C3-C4-O5 -66°; C3-C4-O5-C6 -81°; C4-O5-C6-N7 -2°; O5-C6-C8-S9 123°; hydrogen bond N7-H···O11 2.29 Å | 0.98 |
| 4 | C1-O2-C3-C4 -178°; O2-C3-C4-O5 71°; C3-C4-O5-C6 -177°; C4-O5-C6-N7 -3°; O5-C6-C8-S9 126°; hydrogen bond N7-H···O11 2.28 Å | 1.10 |
| 5 | C1-O2-C3-C4 -75°; O2-C3-C4-O5 -64°; C3-C4-O5-C6 103°; C4-O5-C6-N7 5°; O5-C6-C8-S9 60° | 1.20 |

C[C@@H](CC#N)CC=O

| conformer | shape | energy above the lowest (kcal/mol) |
| --- | --- | --- |
| 1 | C1-C2-C3-C4 64°; C1-C2-C6-C7 170°; C2-C6-C7-O8 -3° | 0.00 |
| 2 | C1-C2-C3-C4 65°; C1-C2-C6-C7 72°; C2-C6-C7-O8 7° | 0.93 |
| 3 | C1-C2-C3-C4 -177°; C1-C2-C6-C7 71°; C2-C6-C7-O8 6° | 1.04 |
| 4 | C1-C2-C3-C4 -60°; C1-C2-C6-C7 169°; C2-C6-C7-O8 -2° | 1.14 |
| 5 | C1-C2-C3-C4 -177°; C1-C2-C6-C7 -63°; C2-C6-C7-O8 -3° | 1.14 |